**Bond lengths and angles, calculated (gas phase, atoms numbered as in the SMILES, hydrogens last)**

OCOc1cccc(-c2ccccc2)c1:

bond: length (Å)
O1-C2: 1.397
C2-O3: 1.404
O3-C4: 1.371
C4:C5: 1.393
C5:C6: 1.386
C6:C7: 1.391
C7:C8: 1.394
C8-C9: 1.480
C9:C10: 1.397
C10:C11: 1.389
C11:C12: 1.391
C12:C13: 1.391
C13:C14: 1.390
C8:C15: 1.400
C15:C4: 1.389
C14:C9: 1.397

angle: value (degrees)
O1-C2-O3: 113.3
C2-O3-C4: 117.7
O3-C4-C5: 115.5
O3-C4-C15: 123.9
C5-C4-C15: 120.6
C4-C5-C6: 119.3
C5-C6-C7: 120.6
C6-C7-C8: 120.1
C7-C8-C9: 120.8
C7-C8-C15: 119.4
C9-C8-C15: 119.8
C8-C9-C10: 120.7
C8-C9-C14: 120.8
C10-C9-C14: 118.5

OCOc1cccc(Br)c1:

bond: length (Å)
O1-C2: 1.394
C2-O3: 1.408
O3-C4: 1.368
C4:C5: 1.393
C5:C6: 1.385
C6:C7: 1.393
C7:C8: 1.384
C8-Br9: 1.891
C8:C10: 1.391
C10:C4: 1.392

angle: value (degrees)
O1-C2-O3: 113.2
C2-O3-C4: 117.7
O3-C4-C5: 115.6
O3-C4-C10: 123.8
C5-C4-C10: 120.6
C4-C5-C6: 119.7
C5-C6-C7: 120.9
C6-C7-C8: 118.1
C7-C8-Br9: 119.2
C7-C8-C10: 122.5
Br9-C8-C10: 118.3
C8-C10-C4: 118.1

OCOc1cccc(C2CC2)c1:

bond: length (Å)
O1-C2: 1.398
C2-O3: 1.403
O3-C4: 1.373
C4:C5: 1.393
C5:C6: 1.384
C6:C7: 1.392
C7:C8: 1.391
C8-C9: 1.483
C9-C10: 1.509
C10-C11: 1.497
C8:C12: 1.400
C12:C4: 1.389
C11-C9: 1.508

angle: value (degrees)
O1-C2-O3: 113.3
C2-O3-C4: 117.7
O3-C4-C5: 115.4
O3-C4-C12: 123.8
C5-C4-C12: 120.8
C4-C5-C6: 119.1
C5-C6-C7: 120.6
C6-C7-C8: 120.3
C7-C8-C9: 119.7
C7-C8-C12: 119.2
C9-C8-C12: 121.1
C8-C9-C10: 120.7
C8-C9-C11: 120.8
C10-C9-C11: 59.5

OCc1cccc(OCC(F)(F)F)c1:

bond: length (Å)
O1-C2: 1.419
C2-C3: 1.506
C3:C4: 1.386
C4:C5: 1.396
C5:C6: 1.382
C6:C7: 1.396
C7-O8: 1.366
O8-C9: 1.400
C9-C10: 1.509
C10-F11: 1.338
C10-F12: 1.331
C10-F13: 1.331
C7:C14: 1.387
C14:C3: 1.399

angle: value (degrees)
O1-C2-C3: 112.9
C2-C3-C4: 121.0
C2-C3-C14: 119.1
C4-C3-C14: 120.0
C3-C4-C5: 119.9
C4-C5-C6: 120.5
C5-C6-C7: 119.4
C6-C7-O8: 115.3
C6-C7-C14: 120.7
O8-C7-C14: 124.0
C7-O8-C9: 116.7
O8-C9-C10: 107.1
C9-C10-F11: 109.0
C9-C10-F12: 112.1

OCc1cccc(OCCl)c1:

bond: length (Å)
O1-C2: 1.421
C2-C3: 1.505
C3:C4: 1.387
C4:C5: 1.395
C5:C6: 1.383
C6:C7: 1.395
C7-O8: 1.375
O8-C9: 1.380
C9-Cl10: 1.796
C7:C11: 1.386
C11:C3: 1.399

angle: value (degrees)
O1-C2-C3: 112.6
C2-C3-C4: 121.1
C2-C3-C11: 118.9
C4-C3-C11: 120.0
C3-C4-C5: 120.0
C4-C5-C6: 120.3
C5-C6-C7: 119.4
C6-C7-O8: 114.8
C6-C7-C11: 120.8
O8-C7-C11: 124.4
C7-O8-C9: 118.3
O8-C9-Cl10: 112.6
C7-C11-C3: 119.4

Oc1cccc(OCC(F)(F)F)c1:

bond: length (Å)
O1-C2: 1.363
C2:C3: 1.386
C3:C4: 1.394
C4:C5: 1.383
C5:C6: 1.395
C6-O7: 1.365
O7-C8: 1.400
C8-C9: 1.510
C9-F10: 1.331
C9-F11: 1.339
C9-F12: 1.331
C6:C13: 1.387
C13:C2: 1.395

angle: value (degrees)
O1-C2-C3: 122.7
O1-C2-C13: 116.1
C3-C2-C13: 121.1
C2-C3-C4: 118.9
C3-C4-C5: 121.1
C4-C5-C6: 119.0
C5-C6-O7: 115.4
C5-C6-C13: 121.1
O7-C6-C13: 123.5
C6-O7-C8: 116.9
O7-C8-C9: 107.1
C8-C9-F10: 112.0
C8-C9-F11: 109.0
C8-C9-F12: 112.1